**Electron affinities of radicals, computed (gas phase, 298.15 K, ±3 kJ/mol)**

radical,anion,electron affinity (kJ/mol)
CN(C)C[C](C(=O)NCC(F)(F)F)C(C)(C)C,CN(C)C[C-](C(=O)NCC(F)(F)F)C(C)(C)C,178.5
CN(C)CC(C(=O)[N]CC(F)(F)F)C(C)(C)C,CN(C)CC(C(=O)[N-]CC(F)(F)F)C(C)(C)C,316.7